Reaction enthalpies from bond strengths (computed, gas phase, 298.15 K, bond dissociation enthalpies in kcal/mol, ±0.5 kcal/mol):

CN(C)C=CCCO + ClCl (chlorine) -> OCCl + CN(C)C=CCCl; broken C-C in CN(C)C=CCCO 71.8, Cl-Cl in ClCl (chlorine) 57.8; formed C-Cl in OCCl 83.2, C-Cl in CN(C)C=CCCl 69.2; ΔH 129.6 - 152.4 = -22.8 kcal/mol

CC(C)C(=O)O + [H][H] (hydrogen) -> O (water) + CC(C)C=O; broken O-C in CC(C)C(=O)O 109.0, H-H in [H][H] (hydrogen) 104.1; formed O-H in O (water) 118.6, C-H in CC(C)C=O 89.2; ΔH 213.1 - 207.8 = 5.3 kcal/mol

CC(=O)CC(=O)Nc1cccc(O)c1 + C (methane) -> CNC(=O)CC(C)=O + Oc1ccccc1 (phenol); broken N-C in CC(=O)CC(=O)Nc1cccc(O)c1 113.5, C-H in C (methane) 104.7; formed N-C in CNC(=O)CC(C)=O 97.1, C-H in Oc1ccccc1 (phenol) 112.6; ΔH 218.2 - 209.7 = 8.5 kcal/mol

CC(=O)NCC(O)CCN + F (hydrogen fluoride) -> CC(=O)NCF + NCCCO; broken C-C in CC(=O)NCC(O)CCN 80.8, F-H in F (hydrogen fluoride) 136.3; formed C-F in CC(=O)NCF 109.3, C-H in NCCCO 92.9; ΔH 217.1 - 202.2 = 14.9 kcal/mol